**Calculated proton affinities (isolated molecules, 298.15 K, ±2 kJ/mol)**

C=CS(=O)(=O)CCC(F)(F)F

ion formed                  atom  proton affinity (kJ/mol)
C=CS(=O)(=[OH+])CCC(F)(F)F  O     801.9

C=CS(=O)(=O)CCC(N)=O

ion formed                atom  proton affinity (kJ/mol)
C=CS(=O)(=O)CCC(N)=[OH+]  O     912.0

C=CS(=O)(=O)CCC1CC1

ion formed               atom  proton affinity (kJ/mol)
C=CS(=O)(=[OH+])CCC1CC1  O     828.0

C=CS(=O)(=O)CCCC#N

ion formed              atom  proton affinity (kJ/mol)
C=CS(=O)(=[OH+])CCCC#N  O     834.8
C=CS(=O)(=O)CCCC#[NH+]  N     825.9

C=CS(=O)(=O)CCCC(=O)O

ion formed                 atom  proton affinity (kJ/mol)
C=CS(=O)(=O)CCCC(O)=[OH+]  O     878.2

C=CS(=O)(=O)CCCCO

ion formed              atom  proton affinity (kJ/mol)
C=CS(=O)(=[OH+])CCCCO   O     890.1
C=CS(=O)(=O)CCCC[OH2+]  O     879.8

C=CS(=O)(=O)CCCN

ion formed             atom  proton affinity (kJ/mol)
C=CS(=O)(=O)CCC[NH3+]  N     963.8

C=CS(=O)(=O)CCCl

ion formed            atom  proton affinity (kJ/mol)
C=CS(=O)(=[OH+])CCCl  O     817.3

C=CS(=O)(=O)CCF

ion formed           atom  proton affinity (kJ/mol)
C=CS(=O)(=[OH+])CCF  O     805.3

C=CS(=O)(=O)CCN(C)C

ion formed               atom  proton affinity (kJ/mol)
C=CS(=O)(=O)CC[NH+](C)C  N     971.4

C=CS(=O)(=O)CCNC(C)=O

ion formed                 atom  proton affinity (kJ/mol)
C=CS(=O)(=O)CCNC(C)=[OH+]  O     909.7

C=CS(=O)(=O)CCOC(F)(F)F

ion formed                   atom  proton affinity (kJ/mol)
C=CS(=O)(=[OH+])CCOC(F)(F)F  O     798.8